**Computed electron affinities of radicals (isolated molecules, 298.15 K, ±0.02 eV)**

radical: anion; electron affinity (eV)
O=C(OCO)[C](O)CO: O=C(OCO)[C-](O)CO; 1.869
[O]C(CO)C(=O)OCO: O=C(OCO)C([O-])CO; 3.021
[O]CC(O)C(=O)OCO: O=C(OCO)C(O)C[O-]; 2.851
O=C(OCO)[C](O)Cl: O=C(OCO)[C-](O)Cl; 1.824
O=C(OCO)[C](O)F: O=C(OCO)[C-](O)F; 1.664
[O]C(F)C(=O)OCO: O=C(OCO)C([O-])F; 3.874
O=C(OC[S])C(O)Br: O=C(OC[S-])C(O)Br; 2.912
O=C(OCS)[C](O)Br: O=C(OCS)[C-](O)Br; 1.830
O=C(OC[S])C(O)Cl: O=C(OC[S-])C(O)Cl; 2.887
O=C(OCS)[C](O)Cl: O=C(OCS)[C-](O)Cl; 1.681
O=C(OC[S])C(O)F: O=C(OC[S-])C(O)F; 2.782
O=C(OCS)[C](O)F: O=C(OCS)[C-](O)F; 1.571
[O]C(F)C(=O)OCS: O=C(OCS)C([O-])F; 3.454
O=C(OC[S])C(O)S: O=C(OC[S-])C(O)S; 2.792
O=C(OCS)[C](O)S: O=C(OCS)[C-](O)S; 1.897
O=C(OCS)C(O)[S]: O=C(OCS)C(O)[S-]; 2.915
O=C[C](O)C(=O)OCF: O=C[C-](O)C(=O)OCF; 2.599
[O]C(C=O)C(=O)OCF: O=CC([O-])C(=O)OCF; 3.227